**Calculated enthalpies of isomers of C11H15NO3S2 (isolated molecules, 298.15 K, ±0.3 kcal/mol)**

isomer                                                   relative enthalpy (kcal/mol)
C#C[C@@H]1CN[C@@H]2O[C@@H](S(C)(=O)=O)[C@H]3SCC[C@]123   65.2
C#C[C@@H]1CN[C@@H]2O[C@H](S(C)(=O)=O)[C@@H]3SCC[C@@]123  23.1
C#C[C@@H]1CN[C@@H]2O[C@@H](S(C)(=O)=O)[C@@H]3SCC[C@]123  17.6
C#C[C@@H]1CN[C@@H]2O[C@H](S(C)(=O)=O)[C@H]3SCC[C@@]123   0.0